Effects of one substituent (computed, gas phase):

Length of the C=S bond

| substituent | molecule | length of the C=S bond (Å) |
| --- | --- | --- |
| mercapto | COC(=O)CC(=S)S | 1.625 |
| methoxycarbonyl | COC(=O)CC(=S)C(=O)OC | 1.614 |
| ethynyl | C#CC(=S)CC(=O)OC | 1.626 |
| cyclobutyl | COC(=O)CC(=S)C1CCC1 | 1.622 |
| formyl | COC(=O)CC(=S)C=O | 1.616 |
| H | COC(=O)CC=S | 1.613 |

Length of the N-S bond

| substituent | molecule | length of the N-S bond (Å) |
| --- | --- | --- |
| dimethylamino | CN(C)c1cccc(S(=O)(=O)NCCl)c1 | 1.649 |
| ethyl | CCc1cccc(S(=O)(=O)NCCl)c1 | 1.648 |
| formyl | O=Cc1cccc(S(=O)(=O)NCCl)c1 | 1.644 |
| mercapto | O=S(=O)(NCCl)c1cccc(S)c1 | 1.646 |
| acetyl | CC(=O)c1cccc(S(=O)(=O)NCCl)c1 | 1.645 |
| hydroxymethyl | O=S(=O)(NCCl)c1cccc(CO)c1 | 1.647 |
| cyclopropyl | O=S(=O)(NCCl)c1cccc(C2CC2)c1 | 1.648 |
| cyano | N#Cc1cccc(S(=O)(=O)NCCl)c1 | 1.641 |

Length of the N:N bond

| substituent | molecule | length of the N:N bond (Å) |
| --- | --- | --- |
| amino | Nc1ccc(C(F)(F)F)nn1 | 1.324 |
| cyclopropyl | FC(F)(F)c1ccc(C2CC2)nn1 | 1.324 |
| benzyl | FC(F)(F)c1ccc(Cc2ccccc2)nn1 | 1.330 |
| vinyl | C=Cc1ccc(C(F)(F)F)nn1 | 1.320 |
| H | FC(F)(F)c1cccnn1 | 1.327 |
| hydroxy | Oc1ccc(C(F)(F)F)nn1 | 1.329 |
| nitro | O=[N+]([O-])c1ccc(C(F)(F)F)nn1 | 1.326 |
| ethyl | CCc1ccc(C(F)(F)F)nn1 | 1.327 |